**Conformers, computed (gas phase, atoms numbered as in the SMILES, hydrogens last, from a machine-learned potential, ±0.1 kcal/mol)**

C[C@@H](c1ccccc1C#Cc1cc[nH]n1)C(C)(C)C

conformer: shape | relative energy (kcal/mol)
1: C1-C2-C3-C4 49°; C1-C2-C16-C17 177° | 0.00
2: C1-C2-C3-C4 49°; C1-C2-C16-C17 179° | 0.10
3: C1-C2-C3-C4 48°; C1-C2-C16-C17 -65° | 0.48
4: C1-C2-C3-C4 -133°; C1-C2-C16-C17 53° | 2.38
5: C1-C2-C3-C4 -133°; C1-C2-C16-C17 53° | 2.40

C[C@@H](c1ccccc1P(C)C)[C@@H]1CCC[C@@H]2CCCCC[C@@H]21

1: C1-C2-C3-C4 64°; C7-C8-P9-C10 -105°; C1-C2-C12-C13 176°; C2 on C12 equatorial; C17 on C16 equatorial; C21 on C22 axial | 0.00
2: C1-C2-C3-C4 57°; C7-C8-P9-C10 -47°; C1-C2-C12-C13 176°; C2 on C12 equatorial; C17 on C16 equatorial; C21 on C22 axial | 0.58
3: C1-C2-C3-C4 58°; C7-C8-P9-C10 -47°; C1-C2-C12-C13 178° | 5.33
4: C1-C2-C3-C4 59°; C7-C8-P9-C10 -2°; C1-C2-C12-C13 -68°; C2 on C12 equatorial; C17 on C16 equatorial; C21 on C22 axial | 5.88
5: C1-C2-C3-C4 70°; C7-C8-P9-C10 -130°; C1-C2-C12-C13 -179°; C2 on C12 equatorial; C17 on C16 equatorial; C21 on C22 axial | 5.96

C[C@@H](c1ccccc1P(C)C)[C@H]1CCC[C@@H]2CCCCC[C@@H]21

1: C1-C2-C3-C4 27°; C7-C8-P9-C10 -39°; C1-C2-C12-C13 -62° | 0.00
2: C1-C2-C3-C4 63°; C7-C8-P9-C10 -4°; C1-C2-C12-C13 51° | 0.71
3: C1-C2-C3-C4 64°; C7-C8-P9-C10 -105°; C1-C2-C12-C13 53° | 0.94
4: C1-C2-C3-C4 75°; C7-C8-P9-C10 97°; C1-C2-C12-C13 54° | 1.27
5: C1-C2-C3-C4 31°; C7-C8-P9-C10 -37°; C1-C2-C12-C13 -58° | 2.49

C[C@@H](c1ccccc1P(C)C)[C@H]1CCC[C@@H]2CCCCC[C@H]21

1: C1-C2-C3-C4 72°; C7-C8-P9-C10 13°; C1-C2-C12-C13 43°; C2 on C12 axial; C17 on C16 equatorial; C21 on C22 equatorial | 0.00
2: C1-C2-C3-C4 72°; C7-C8-P9-C10 -52°; C1-C2-C12-C13 68° | 1.52
3: C1-C2-C3-C4 86°; C7-C8-P9-C10 94°; C1-C2-C12-C13 67° | 2.16
4: C1-C2-C3-C4 89°; C7-C8-P9-C10 56°; C1-C2-C12-C13 -25°; C2 on C12 axial; C17 on C16 equatorial; C21 on C22 equatorial | 3.60
5: C1-C2-C3-C4 32°; C7-C8-P9-C10 4°; C1-C2-C12-C13 -40° | 4.16